Electron affinities of radicals (calculated, isolated molecules, 298.15 K, machine-learned potential, ±3 kJ/mol)

radical	anion	electron affinity (kJ/mol)
N#Cc1cccc(S(=O)(=O)[N]CCN)c1	N#Cc1cccc(S(=O)(=O)[N-]CCN)c1	353
N#Cc1cccc(S(=O)(=O)[N]CCl)c1	N#Cc1cccc(S(=O)(=O)[N-]CCl)c1	402
N#Cc1cccc(S(=O)(=O)[N]CF)c1	N#Cc1cccc(S(=O)(=O)[N-]CF)c1	386
N#Cc1cccc(S(=O)(=O)[N]CO)c1	N#Cc1cccc(S(=O)(=O)[N-]CO)c1	373
N#Cc1cccc(S(=O)(=O)[N]CS)c1	N#Cc1cccc(S(=O)(=O)[N-]CS)c1	372
N#Cc1cccc(S(=O)(=O)NC[S])c1	N#Cc1cccc(S(=O)(=O)NC[S-])c1	311
N#Cc1cccc(S(=O)(=O)[N]C[N+](=O)[O-])c1	N#Cc1cccc(S(=O)(=O)[N-]C[N+](=O)[O-])c1	422
[NH]C(=O)CNS(=O)(=O)c1cccc(C(=O)O)c1	[NH-]C(=O)CNS(=O)(=O)c1cccc(C(=O)O)c1	368
NC(=O)[CH]NS(=O)(=O)c1cccc(C(=O)O)c1	NC(=O)[CH-]NS(=O)(=O)c1cccc(C(=O)O)c1	262
NC(=O)C[N]S(=O)(=O)c1cccc(C(=O)O)c1	NC(=O)C[N-]S(=O)(=O)c1cccc(C(=O)O)c1	363
NC(=O)CNS(=O)(=O)c1cccc(C([O])=O)c1	NC(=O)CNS(=O)(=O)c1cccc(C(=O)[O-])c1	437
[NH]C(=O)CNS(=O)(=O)c1cccc(C=O)c1	[NH-]C(=O)CNS(=O)(=O)c1cccc(C=O)c1	362
NC(=O)[CH]NS(=O)(=O)c1cccc(C=O)c1	NC(=O)[CH-]NS(=O)(=O)c1cccc(C=O)c1	249
NC(=O)C[N]S(=O)(=O)c1cccc(C=O)c1	NC(=O)C[N-]S(=O)(=O)c1cccc(C=O)c1	370